## Calculated bonds broken and formed (isolated molecules, 298.15 K, bond dissociation enthalpies in kJ/mol, ±2 kJ/mol)

NC(=O)CC(=O)C=CCCO + ClCl (chlorine) → OCCl + NC(=O)CC(=O)C=CCCl
Broken: C-C in NC(=O)CC(=O)C=CCCO 300.1, Cl-Cl in ClCl (chlorine) 242.0
Formed: C-Cl in OCCl 348.1, C-Cl in NC(=O)CC(=O)C=CCCl 276.2
ΔH = 542.1 - 624.3 = -82.2 kJ/mol

CCC(C)N + OO (hydrogen peroxide) → CO (methanol) + CCC(N)O
Broken: C-C in CCC(C)N 349.2, O-O in OO (hydrogen peroxide) 209.5
Formed: C-O in CO (methanol) 384.1, C-O in CCC(N)O 396.0
ΔH = 558.7 - 780.1 = -221.4 kJ/mol

CC(=O)Oc1cccc(Cl)c1 + ClCl (chlorine) → Cl (hydrogen chloride) + CC(=O)Oc1cc(Cl)ccc1Cl
Broken: H-C in CC(=O)Oc1cccc(Cl)c1 477.4, Cl-Cl in ClCl (chlorine) 242.0
Formed: H-Cl in Cl (hydrogen chloride) 431.1, C-Cl in CC(=O)Oc1cc(Cl)ccc1Cl 405.1
ΔH = 719.4 - 836.2 = -116.8 kJ/mol